# Conformers of CS(=O)(=O)[C@@H]1COC(=O)[C@H]1[C@@H]1CO1, calculated (gas phase, atoms numbered as in the SMILES, hydrogens last, from a machine-learned potential, ±0.4 kJ/mol)

conformer: shape, relative energy (kJ/mol)
1: C1-S2-C5-C6 -170°; C8-C10-C11-C12 -91°, 0.00
2: C1-S2-C5-C6 59°; C8-C10-C11-C12 161°, 3.03
3: C1-S2-C5-C6 -62°; C8-C10-C11-C12 154°, 3.67
4: C1-S2-C5-C6 58°; C8-C10-C11-C12 -106°, 12.71